# Calculated dissociation curves (isolated molecules, molecules kept rigid in the shapes that they have in contact, zero with the same shapes far apart, from a machine-learned potential, ±0.004 eV)

## NCCOC=O and pyrrole (c1cc[nH]c1), N···H

distance (Å)  interaction energy (eV)
1.63          -0.223
1.83          -0.393
2.03          -0.432
2.23          -0.410
2.43          -0.364
2.73          -0.288
3.03          -0.220
3.53          -0.138
4.03          -0.086
5.03          -0.034
6.03          -0.015
8.03          -0.005

## C#C/C=N/N and dimethyl ether (COC), H···O

distance (Å)  interaction energy (eV)
1.60          -0.078
1.80          -0.250
2.00          -0.287
2.20          -0.268
2.40          -0.230
2.70          -0.171
3.00          -0.123
3.50          -0.072
4.00          -0.044
5.00          -0.018
6.00          -0.009
8.00          -0.003

## bromomethane (CBr) and bromine (BrBr), Br···Br

distance (Å)  interaction energy (eV)
2.81          -0.056
3.01          -0.144
3.21          -0.163
3.41          -0.153
3.61          -0.131
3.91          -0.097
4.21          -0.070
4.71          -0.039
5.21          -0.022
6.21          -0.007
7.21          -0.002
9.21          -0.001

## C1CC1[C@@H]1CS1 and formamide (NC=O), S···H

distance (Å)  interaction energy (eV)
2.21          -0.155
2.41          -0.236
2.61          -0.255
2.81          -0.244
3.01          -0.219
3.31          -0.176
3.61          -0.137
4.11          -0.088
4.61          -0.057
5.61          -0.026
6.61          -0.013
8.61          -0.005

## methylammonium (C[NH3+]) and methanol (CO), H···O

distance (Å)  interaction energy (eV)
1.24          -0.422
1.44          -0.840
1.64          -0.929
1.84          -0.883
2.04          -0.791
2.34          -0.643
2.64          -0.519
3.14          -0.374
3.64          -0.282
4.64          -0.177
5.64          -0.121
7.64          -0.068

## N#C[C@@H](Br)CS and ethylene oxide (C1CO1), C···O

distance (Å)  interaction energy (eV)
2.58          -0.149
2.78          -0.249
2.98          -0.272
3.18          -0.259
3.38          -0.230
3.68          -0.182
3.98          -0.140
4.48          -0.089
4.98          -0.058
5.98          -0.028
6.98          -0.015
8.98          -0.006